Isomers, calculated (isolated molecules, 298.15 K)

C13H13NO2 (±3 kJ/mol)

| isomer | enthalpy above the lowest of these (kJ/mol) |
| --- | --- |
| C[C@H]1C=C[C@@H](c2ccc([N+](=O)[O-])cc2)C=C1 | 317.9 |
| C=C[C@@H](O/C=C\OC)c1ccc(C#N)cc1 | 232.1 |
| C#CCCC(=O)O[C@@H](C=C)c1ccncc1 | 215.2 |
| N#Cc1ccc(COC(=O)CC2CC2)cc1 | 75.6 |
| N#Cc1ccc(C[C@@H](C(=O)O)C2CC2)cc1 | 27.4 |
| CC(=O)N[C@@H](c1ccccc1)c1ccco1 | 13.1 |
| CCC(=O)CCC(=O)c1ccc(C#N)cc1 | 3.0 |
| CC(=O)Nc1ccc(Cc2ccccc2)o1 | 0.0 |

C7H14NO3P (±2 kJ/mol)

| isomer | enthalpy above the lowest of these (kJ/mol) |
| --- | --- |
| COC(=O)[C@@H]1NC[C@@H](P(C)C)O1 | 136.4 |
| CC(=O)N[C@@H](O)C(=O)CP(C)C | 31.3 |
| CC(=O)O[C@@H](CC(N)=O)P(C)C | 0.0 |

C14H16O2 (±1.1 kJ/mol)

| isomer | enthalpy above the lowest of these (kJ/mol) |
| --- | --- |
| CC(=O)C/C=C/c1cccc(CC(C)=O)c1 | 2.7 |
| CC(=O)C/C=C\c1cccc(CC(C)=O)c1 | 0.0 |

C15H16OS2 (±3 kJ/mol)

| isomer | enthalpy above the lowest of these (kJ/mol) |
| --- | --- |
| COc1ccc(CSSCc2ccccc2)cc1 | 6.6 |
| Cc1ccc(CSSCOc2ccccc2)cc1 | 0.0 |

C13H21BN2O4 (±1.3 kJ/mol)

| isomer | enthalpy above the lowest of these (kJ/mol) |
| --- | --- |
| Cc1ocnc1O[C@@]12NCCC[C@H]1CCC[C@H]2B(O)O | 31.3 |
| Cc1ocnc1O[C@@]12NCCC[C@@H]1CCC[C@@H]2B(O)O | 25.6 |
| Cc1ocnc1O[C@@]12NCCC[C@@H]1CCC[C@H]2B(O)O | 22.4 |
| Cc1ocnc1O[C@@]12NCCC[C@H]1CCC[C@@H]2B(O)O | 0.0 |

C7H9O2P (±1.9 kJ/mol)

| isomer | enthalpy above the lowest of these (kJ/mol) |
| --- | --- |
| c1coc(C[P@@H][C@H]2CO2)c1 | 198.5 |
| C#CC(=O)CC(=O)P(C)C | 197.5 |
| c1coc([P@@H]C[C@H]2CO2)c1 | 192.2 |
| CC(=O)[P@@H]Cc1ccco1 | 73.4 |
| CP(C)c1cc(=O)cco1 | 52.5 |
| O[P@@H]COc1ccccc1 | 0.0 |

C12H16ClN3O3 (±1.2 kJ/mol)

| isomer | enthalpy above the lowest of these (kJ/mol) |
| --- | --- |
| CO[C@@H]1CC[C@@]2(Cl)CC[C@H](C(=O)c3cn[nH]n3)[C@]12O | 47.9 |
| CO[C@@H]1CC[C@@]2(Cl)CC[C@@H](C(=O)c3cn[nH]n3)[C@]12O | 28.1 |
| CO[C@@H]1CC[C@@]2(Cl)CC[C@H](C(=O)c3cn[nH]n3)[C@@]12O | 1.3 |
| CO[C@@H]1CC[C@@]2(Cl)CC[C@@H](C(=O)c3cn[nH]n3)[C@@]12O | 0.0 |

C13H13F3O2 (±1.2 kJ/mol)

| isomer | enthalpy above the lowest of these (kJ/mol) |
| --- | --- |
| C=C[C@@H](CO)O/C=C/c1ccc(C(F)(F)F)cc1 | 2.5 |
| C=C[C@@H](CO)O/C=C\c1ccc(C(F)(F)F)cc1 | 0.0 |